**Bond dissociation enthalpy by substituent (computed, gas phase, 298.15 K, machine-learned potential, ±0.02 eV)**

substituent: molecule, product, bond dissociation enthalpy (eV)
- chloro: NC(C(=O)O)C(=O)OCCl, N[CH]C(=O)O + O=[C]OCCl, 3.059
- amino: NCOC(=O)C(N)C(=O)O, NCO[C]=O + N[CH]C(=O)O, 3.061
- mercapto: NC(C(=O)O)C(=O)OCS, N[CH]C(=O)O + O=[C]OCS, 3.073
- methoxy: COCOC(=O)C(N)C(=O)O, COCO[C]=O + N[CH]C(=O)O, 3.075
- fluoro: NC(C(=O)O)C(=O)OCF, N[CH]C(=O)O + O=[C]OCF, 3.080
- dimethylamino: CN(C)COC(=O)C(N)C(=O)O, CN(C)CO[C]=O + N[CH]C(=O)O, 3.090
- methyl: CCOC(=O)C(N)C(=O)O, CCO[C]=O + N[CH]C(=O)O, 3.100
- cyclopropyl: NC(C(=O)O)C(=O)OCC1CC1, N[CH]C(=O)O + O=[C]OCC1CC1, 3.101
- H: COC(=O)C(N)C(=O)O, CO[C]=O + N[CH]C(=O)O, 3.101
- acetamido: CC(=O)NCOC(=O)C(N)C(=O)O, CC(=O)NCO[C]=O + N[CH]C(=O)O, 3.103
- isopropyl: CC(C)COC(=O)C(N)C(=O)O, CC(C)CO[C]=O + N[CH]C(=O)O, 3.104
- ethynyl: C#CCOC(=O)C(N)C(=O)O, C#CCO[C]=O + N[CH]C(=O)O, 3.105
- phenyl: NC(C(=O)O)C(=O)OCc1ccccc1, N[CH]C(=O)O + O=[C]OCc1ccccc1, 3.115
- methoxycarbonyl: COC(=O)COC(=O)C(N)C(=O)O, COC(=O)CO[C]=O + N[CH]C(=O)O, 3.117
- benzyl: NC(C(=O)O)C(=O)OCCc1ccccc1, N[CH]C(=O)O + O=[C]OCCc1ccccc1, 3.117
- methylthio: CSCOC(=O)C(N)C(=O)O, CSCO[C]=O + N[CH]C(=O)O, 3.118
- tert-butyl: CC(C)(C)COC(=O)C(N)C(=O)O, CC(C)(C)CO[C]=O + N[CH]C(=O)O, 3.118
- vinyl: C=CCOC(=O)C(N)C(=O)O, C=CCO[C]=O + N[CH]C(=O)O, 3.121
- bromo: NC(C(=O)O)C(=O)OCBr, N[CH]C(=O)O + O=[C]OCBr, 3.122
- hydroxy: NC(C(=O)O)C(=O)OCO, N[CH]C(=O)O + O=[C]OCO, 3.122
- ethyl: CCCOC(=O)C(N)C(=O)O, CCCO[C]=O + N[CH]C(=O)O, 3.125
- trifluoromethyl: NC(C(=O)O)C(=O)OCC(F)(F)F, N[CH]C(=O)O + O=[C]OCC(F)(F)F, 3.136
- acetoxy: CC(=O)OCOC(=O)C(N)C(=O)O, CC(=O)OCO[C]=O + N[CH]C(=O)O, 3.145
- cyano: N#CCOC(=O)C(N)C(=O)O, N#CCO[C]=O + N[CH]C(=O)O, 3.164
- aminomethyl: NCCOC(=O)C(N)C(=O)O, NCCO[C]=O + N[CH]C(=O)O, 3.183
- formyl: NC(C(=O)O)C(=O)OCC=O, N[CH]C(=O)O + O=[C]OCC=O, 3.183
- acetyl: CC(=O)COC(=O)C(N)C(=O)O, CC(=O)CO[C]=O + N[CH]C(=O)O, 3.184
- carboxy: NC(C(=O)O)C(=O)OCC(=O)O, N[CH]C(=O)O + O=[C]OCC(=O)O, 3.207
- methylsulfonyl: CS(=O)(=O)COC(=O)C(N)C(=O)O, CS(=O)(=O)CO[C]=O + N[CH]C(=O)O, 3.208
- nitro: NC(C(=O)O)C(=O)OC[N+](=O)[O-], N[CH]C(=O)O + O=[C]OC[N+](=O)[O-], 3.223
- hydroxymethyl: NC(C(=O)O)C(=O)OCCO, N[CH]C(=O)O + O=[C]OCCO, 3.226
- carbamoyl: NC(=O)COC(=O)C(N)C(=O)O, NC(=O)CO[C]=O + N[CH]C(=O)O, 3.294

- bromo: CC(CBr)CC(C)(C)C, C[C](CBr)CC(C)(C)C + [H], 3.983
- tert-butyl: CC(CC(C)(C)C)CC(C)(C)C, C[C](CC(C)(C)C)CC(C)(C)C + [H], 4.001
- chloro: CC(CCl)CC(C)(C)C, C[C](CCl)CC(C)(C)C + [H], 4.029
- methylsulfonyl: CC(CC(C)(C)C)CS(C)(=O)=O, C[C](CC(C)(C)C)CS(C)(=O)=O + [H], 4.031
- mercapto: CC(CS)CC(C)(C)C, C[C](CS)CC(C)(C)C + [H], 4.045
- methylthio: CSCC(C)CC(C)(C)C, CSC[C](C)CC(C)(C)C + [H], 4.057
- isopropyl: CC(C)CC(C)CC(C)(C)C, C[C](CC(C)C)CC(C)(C)C + [H], 4.068
- benzyl: CC(CCc1ccccc1)CC(C)(C)C, C[C](CCc1ccccc1)CC(C)(C)C + [H], 4.075
- H: CC(C)CC(C)(C)C, C[C](C)CC(C)(C)C + [H], 4.093
- dimethylamino: CC(CN(C)C)CC(C)(C)C, C[C](CN(C)C)CC(C)(C)C + [H], 4.096
- acetyl: CC(=O)CC(C)CC(C)(C)C, C[C](CC(C)=O)CC(C)(C)C + [H], 4.097
- formyl: CC(CC=O)CC(C)(C)C, C[C](CC=O)CC(C)(C)C + [H], 4.102
- trifluoromethyl: CC(CC(C)(C)C)CC(F)(F)F, C[C](CC(C)(C)C)CC(F)(F)F + [H], 4.109
- aminomethyl: CC(CCN)CC(C)(C)C, C[C](CCN)CC(C)(C)C + [H], 4.113
- ethyl: CCCC(C)CC(C)(C)C, CCC[C](C)CC(C)(C)C + [H], 4.115
- methyl: CCC(C)CC(C)(C)C, CC[C](C)CC(C)(C)C + [H], 4.116
- fluoro: CC(CF)CC(C)(C)C, C[C](CF)CC(C)(C)C + [H], 4.121
- phenyl: CC(Cc1ccccc1)CC(C)(C)C, C[C](Cc1ccccc1)CC(C)(C)C + [H], 4.122
- hydroxy: CC(CO)CC(C)(C)C, C[C](CO)CC(C)(C)C + [H], 4.127
- hydroxymethyl: CC(CCO)CC(C)(C)C, C[C](CCO)CC(C)(C)C + [H], 4.128
- carboxy: CC(CC(=O)O)CC(C)(C)C, C[C](CC(=O)O)CC(C)(C)C + [H], 4.129
- cyclopropyl: CC(CC1CC1)CC(C)(C)C, C[C](CC1CC1)CC(C)(C)C + [H], 4.129
- nitro: CC(C[N+](=O)[O-])CC(C)(C)C, C[C](C[N+](=O)[O-])CC(C)(C)C + [H], 4.131
- amino: CC(CN)CC(C)(C)C, C[C](CN)CC(C)(C)C + [H], 4.132
- vinyl: C=CCC(C)CC(C)(C)C, C=CC[C](C)CC(C)(C)C + [H], 4.133
- methoxycarbonyl: COC(=O)CC(C)CC(C)(C)C, COC(=O)C[C](C)CC(C)(C)C + [H], 4.134
- carbamoyl: CC(CC(N)=O)CC(C)(C)C, C[C](CC(N)=O)CC(C)(C)C + [H], 4.141
- ethynyl: C#CCC(C)CC(C)(C)C, C#CC[C](C)CC(C)(C)C + [H], 4.147
- cyano: CC(CC#N)CC(C)(C)C, C[C](CC#N)CC(C)(C)C + [H], 4.149
- methoxy: COCC(C)CC(C)(C)C, COC[C](C)CC(C)(C)C + [H], 4.157
- acetoxy: CC(=O)OCC(C)CC(C)(C)C, C[C](COC(C)=O)CC(C)(C)C + [H], 4.169
- acetamido: CC(=O)NCC(C)CC(C)(C)C, C[C](CNC(C)=O)CC(C)(C)C + [H], 4.171